Geometry and vibrations (computed, isolated molecules, Å, at the energy minimum):

**C[C@@H]1N(CCO)CO[C@H]2CCCC[C@@]21CN, C12H24N2O2**

40
C[C@@H]1N(CCO)CO[C@H]2CCCC[C@@]21CN
C 0.56 0.54 -2.07
C 0.70 0.43 -0.55
N 1.72 -0.53 -0.10
C 3.07 -0.29 -0.57
C 3.68 1.01 -0.08
O 3.36 2.14 -0.88
C 1.31 -1.90 -0.32
O 0.15 -2.21 0.42
C -0.93 -1.40 -0.01
C -2.20 -1.86 0.67
C -3.38 -1.00 0.21
C -3.11 0.49 0.39
C -1.81 0.89 -0.32
C -0.61 0.09 0.21
C -0.37 0.38 1.70
N -0.15 1.81 1.92
H -0.09 1.38 -2.33
H 1.53 0.74 -2.52
H 0.14 -0.36 -2.53
H 0.99 1.40 -0.16
H 3.18 -0.33 -1.66
H 3.69 -1.10 -0.16
H 3.39 1.18 0.96
H 4.76 0.92 -0.13
H 2.52 2.50 -0.59
H 2.10 -2.56 0.04
H 1.12 -2.13 -1.38
H -1.06 -1.55 -1.10
H -2.08 -1.81 1.75
H -2.37 -2.91 0.42
H -3.57 -1.20 -0.84
H -4.28 -1.30 0.76
H -3.06 0.73 1.45
H -3.94 1.06 -0.03
H -1.62 1.96 -0.22
H -1.94 0.69 -1.38
H -1.20 -0.01 2.30
H 0.53 -0.15 2.00
H -1.02 2.32 1.93
H 0.27 1.95 2.83

Frequencies (harmonic, cm-1): 14, 74, 87, 116, 136, 160, 188, 198, 225, 230, 237, 274, 284, 306, 324, 328, 358, 361, 387, 414, 448, 478, 503, 517, 539, 577, 603, 640, 726, 804, 818, 847, 861, 872, 891, 911, 937, 942, 963, 990, 1014, 1038, 1063, 1069, 1079, 1084, 1089, 1093, 1101, 1118, 1132, 1148, 1155, 1174, 1201, 1208, 1216, 1242, 1256, 1258, 1286, 1297, 1305, 1333, 1348, 1352, 1368, 1374, 1378, 1379, 1388, 1393, 1399, 1408, 1416, 1418, 1420, 1426, 1443, 1490, 1492, 1493, 1497, 1503, 1506, 1514, 1521, 1523, 1526, 1661, 2899, 2945, 2962, 3020, 3030, 3032, 3034, 3042, 3048, 3052, 3057, 3071, 3073, 3078, 3084, 3099, 3100, 3101, 3122, 3127, 3127, 3505, 3589, 3864
Zero-point energy: 229.0 kcal/mol
Entropy at 298.15 K (vibrations below 60 cm^-1 counted as 60): 521.6 J/(mol K)
Rotational constants (GHz): 0.903, 0.386, 0.340

**C[C@@H]1N(CCO)CO[C@H]2CCCC[C@]21CN, C12H24N2O2**

40
C[C@@H]1N(CCO)CO[C@H]2CCCC[C@]21CN
C -2.31 0.51 0.41
C -0.87 0.64 -0.06
N -0.76 0.61 -1.52
C -1.32 -0.54 -2.24
C -1.93 -0.05 -3.55
O -2.86 0.98 -3.31
C 0.60 0.87 -1.89
O 1.52 -0.06 -1.35
C 1.55 -0.05 0.08
C 2.20 1.21 0.65
C 2.53 1.01 2.13
C 1.55 0.03 2.80
C 0.17 0.12 2.18
C 0.14 -0.28 0.68
C -0.21 -1.77 0.51
N 0.64 -2.63 1.33
H -2.93 1.23 -0.12
H -2.38 0.72 1.48
H -2.73 -0.48 0.25
H -0.56 1.66 0.20
H -0.57 -1.31 -2.44
H -2.12 -0.99 -1.64
H -1.14 0.30 -4.22
H -2.45 -0.86 -4.05
H -2.43 1.54 -2.66
H 0.71 0.80 -2.97
H 0.86 1.89 -1.57
H 2.17 -0.90 0.34
H 3.10 1.43 0.07
H 1.54 2.07 0.53
H 3.55 0.64 2.24
H 2.49 1.97 2.64
H 1.93 -0.99 2.70
H 1.49 0.24 3.87
H -0.19 1.15 2.28
H -0.55 -0.50 2.73
H -0.04 -2.04 -0.53
H -1.28 -1.91 0.72
H 0.57 -3.59 1.00
H 0.32 -2.64 2.29

Frequencies (harmonic, cm-1): 54, 72, 107, 121, 129, 156, 177, 210, 212, 222, 242, 246, 267, 290, 325, 332, 378, 406, 433, 450, 467, 490, 521, 552, 562, 591, 642, 672, 748, 778, 788, 842, 846, 876, 907, 916, 939, 949, 956, 986, 1010, 1017, 1027, 1059, 1074, 1089, 1092, 1097, 1108, 1114, 1124, 1138, 1154, 1189, 1193, 1202, 1230, 1244, 1253, 1272, 1282, 1298, 1304, 1339, 1350, 1357, 1365, 1368, 1374, 1378, 1389, 1390, 1399, 1407, 1420, 1423, 1428, 1434, 1442, 1487, 1494, 1496, 1504, 1508, 1511, 1513, 1518, 1521, 1524, 1662, 2999, 3001, 3007, 3009, 3017, 3027, 3040, 3045, 3049, 3052, 3060, 3072, 3078, 3095, 3098, 3110, 3114, 3119, 3123, 3125, 3138, 3508, 3592, 3748
Zero-point energy: 229.7 kcal/mol
Entropy at 298.15 K (vibrations below 60 cm^-1 counted as 60): 518.9 J/(mol K)
Rotational constants (GHz): 0.936, 0.364, 0.338

**O=C/C=C\c1cccc(O)c1, C9H8O2**

19
O=C/C=C\c1cccc(O)c1
O -2.82 3.12 -0.49
C -1.95 2.30 -0.27
C -1.57 1.90 1.10
C -0.71 0.92 1.40
C -0.09 -0.04 0.47
C -0.81 -0.63 -0.56
C -0.17 -1.54 -1.41
C 1.16 -1.86 -1.24
C 1.88 -1.27 -0.20
O 3.18 -1.62 -0.07
C 1.25 -0.38 0.66
H -1.37 1.86 -1.09
H -2.00 2.51 1.88
H -0.43 0.80 2.44
H -1.86 -0.42 -0.68
H -0.73 -2.00 -2.21
H 1.67 -2.55 -1.90
H 3.56 -1.17 0.69
H 1.81 0.07 1.48

Frequencies (harmonic, cm-1): 41, 79, 162, 180, 230, 261, 341, 362, 380, 442, 470, 528, 564, 573, 690, 714, 768, 776, 814, 872, 915, 950, 994, 1007, 1015, 1026, 1082, 1107, 1178, 1180, 1201, 1231, 1318, 1345, 1350, 1389, 1441, 1483, 1541, 1640, 1654, 1666, 1735, 2980, 3148, 3161, 3188, 3192, 3206, 3216, 3845
Zero-point energy: 92.4 kcal/mol
Entropy at 298.15 K (vibrations below 60 cm^-1 counted as 60): 406.1 J/(mol K)
Rotational constants (GHz): 2.716, 0.571, 0.505

**CC(C)[C@@H]1c2c(cncc2C(F)(F)F)N(C(=O)OCN)[C@H]1B(O)O, C13H17BF3N3O4**

41
CC(C)[C@@H]1c2c(cncc2C(F)(F)F)N(C(=O)OCN)[C@H]1B(O)O
C 2.75 -2.11 0.88
C 2.43 -0.85 0.08
C 2.75 0.41 0.89
C 0.98 -0.87 -0.42
C 0.59 0.35 -1.22
C -0.40 1.08 -0.57
C -0.86 2.27 -1.11
N -0.39 2.74 -2.27
C 0.54 2.04 -2.91
C 1.07 0.84 -2.43
C 2.13 0.15 -3.23
F 2.07 0.47 -4.52
F 2.04 -1.18 -3.15
F 3.37 0.48 -2.80
N -0.78 0.41 0.60
C -1.85 0.61 1.41
O -2.15 -0.19 2.28
O -2.50 1.75 1.16
C -3.69 1.94 2.01
N -4.77 1.09 1.73
C -0.07 -0.88 0.73
B -1.08 -2.09 0.63
O -2.07 -2.01 -0.30
O -0.94 -3.25 1.33
H 2.20 -2.13 1.82
H 2.49 -3.01 0.31
H 3.81 -2.15 1.12
H 3.07 -0.85 -0.80
H 2.13 0.48 1.78
H 2.59 1.31 0.30
H 3.79 0.39 1.21
H 0.86 -1.76 -1.04
H -1.61 2.86 -0.61
H 0.88 2.44 -3.85
H -3.37 1.81 3.04
H -3.95 2.98 1.82
H -5.10 1.18 0.78
H -4.54 0.13 1.92
H 0.44 -0.88 1.70
H -2.62 -2.79 -0.32
H -0.26 -3.21 2.01

Frequencies (harmonic, cm-1): 13, 28, 44, 54, 60, 64, 82, 85, 105, 113, 120, 147, 163, 176, 216, 222, 242, 246, 270, 279, 289, 309, 327, 359, 369, 380, 397, 433, 441, 481, 493, 510, 521, 526, 551, 568, 582, 614, 644, 655, 669, 697, 737, 751, 776, 780, 824, 832, 848, 873, 882, 913, 923, 936, 952, 964, 978, 979, 1005, 1015, 1030, 1072, 1121, 1141, 1154, 1162, 1174, 1176, 1189, 1209, 1220, 1229, 1241, 1266, 1291, 1297, 1311, 1330, 1354, 1374, 1379, 1385, 1398, 1404, 1409, 1409, 1427, 1448, 1453, 1480, 1492, 1502, 1506, 1513, 1514, 1525, 1629, 1638, 1672, 1731, 3025, 3032, 3052, 3056, 3075, 3098, 3108, 3113, 3114, 3117, 3178, 3200, 3246, 3542, 3636, 3856, 3892
Zero-point energy: 198.9 kcal/mol
Entropy at 298.15 K (vibrations below 60 cm^-1 counted as 60): 673.2 J/(mol K)
Rotational constants (GHz): 0.361, 0.178, 0.144

**COC(=O)NC(=O)NSC, C4H8N2O3S**

18
COC(=O)NC(=O)NSC
C -1.70 -0.98 3.21
O -1.31 -1.47 1.91
C -0.51 -0.64 1.24
O -0.13 0.44 1.65
N -0.20 -1.19 0.02
C 0.63 -0.68 -0.99
O 0.78 -1.32 -2.01
N 1.19 0.53 -0.72
S 2.27 1.26 -1.79
C 1.15 1.86 -3.06
H -2.33 -1.76 3.62
H -2.24 -0.05 3.11
H -0.82 -0.83 3.83
H -0.60 -2.09 -0.19
H 0.94 0.98 0.15
H 1.78 2.33 -3.81
H 0.62 1.02 -3.51
H 0.45 2.59 -2.65

Frequencies (harmonic, cm-1): 44, 69, 98, 107, 135, 145, 183, 188, 247, 275, 344, 386, 433, 601, 637, 672, 725, 752, 772, 795, 877, 979, 990, 998, 1010, 1129, 1190, 1227, 1262, 1263, 1347, 1465, 1469, 1492, 1499, 1506, 1514, 1531, 1785, 1796, 3046, 3072, 3141, 3152, 3157, 3188, 3530, 3638
Zero-point energy: 85.6 kcal/mol
Entropy at 298.15 K (vibrations below 60 cm^-1 counted as 60): 446.3 J/(mol K)
Rotational constants (GHz): 2.928, 0.526, 0.474

**C=C[C@@H](Cl)S/C=C/OC(F)(F)F, C6H6ClF3OS**

18
C=C[C@@H](Cl)S/C=C/OC(F)(F)F
C 0.36 -0.15 2.95
C -0.29 -1.19 2.44
C -1.46 -1.14 1.51
Cl -2.16 0.49 1.36
S -1.04 -1.84 -0.12
C 0.31 -0.81 -0.57
C 0.13 0.08 -1.54
O 1.20 0.84 -1.96
C 0.93 1.73 -2.95
F 0.00 2.61 -2.59
F 0.48 1.12 -4.05
F 2.04 2.36 -3.24
H 0.05 0.87 2.75
H 1.21 -0.30 3.59
H 0.05 -2.20 2.64
H -2.26 -1.78 1.86
H 1.26 -0.93 -0.08
H -0.82 0.24 -2.03

Frequencies (harmonic, cm-1): 13, 32, 44, 58, 94, 115, 178, 242, 252, 275, 319, 333, 412, 451, 476, 522, 578, 625, 632, 686, 752, 775, 820, 858, 927, 934, 954, 965, 1007, 1090, 1158, 1215, 1220, 1236, 1272, 1281, 1321, 1323, 1355, 1446, 1687, 1690, 3096, 3158, 3170, 3195, 3220, 3258
Zero-point energy: 72.5 kcal/mol
Entropy at 298.15 K (vibrations below 60 cm^-1 counted as 60): 482.5 J/(mol K)
Rotational constants (GHz): 1.277, 0.312, 0.303